## Calculated geometry (isolated molecules, Å, at the energy minimum)

17
C5H10OS
H 0.94 -0.31 0.78
H 0.45 -2.32 -3.38
H 0.71 1.19 -1.21
H 1.66 -1.13 -1.65
C -0.43 0.67 2.91
H -1.10 -0.18 3.00
O 0.47 2.43 1.16
H -0.91 0.57 -1.51
S -0.60 1.41 1.28
C 0.07 0.31 -1.12
C -0.01 -1.50 -2.85
C 0.65 -0.83 -1.90
C -0.03 -0.04 0.36
H -0.70 1.44 3.64
H 0.61 0.38 3.05
H -1.02 -1.23 -3.12
H -0.75 -0.85 0.54
SMILES: C=CCC[S@@](C)=O

31
C12H9F3N4O3
C 0.03 1.11 -0.46
O 0.63 2.29 -0.76
N -1.01 0.84 -1.23
C -1.63 -0.31 -0.97
C -4.63 -1.55 -2.87
H 3.53 2.26 -1.00
H 4.49 3.50 1.30
H -5.30 -0.72 -2.64
C 0.42 -1.64 1.83
N 2.51 3.64 1.82
H -1.72 -2.10 0.24
H -5.19 -2.47 -2.88
O 1.33 3.25 1.19
N 0.54 0.39 0.52
C 1.65 -1.67 2.36
H 1.85 -2.37 3.16
C 2.99 2.66 -0.17
C 1.66 2.67 0.03
H -2.87 0.19 -2.47
F 2.84 0.37 2.41
O -3.44 -2.57 -1.05
N -2.71 -0.55 -1.80
C 3.47 3.29 1.01
H -0.30 -2.34 2.22
C -1.20 -1.18 0.04
F 3.06 -0.85 0.64
F 3.95 -1.47 2.49
H -4.19 -1.37 -3.85
C -3.55 -1.64 -1.82
C -0.09 -0.77 0.75
C 2.86 -0.88 1.96
SMILES: CC(=O)Nc1cc(/C=C\C(F)(F)F)nc(Oc2ccno2)n1